## Bond dissociation enthalpies (calculated, gas phase, 298.15 K, from a machine-learned potential, ±0.02 eV)

### CC=CCO

| bond | radicals formed | bond dissociation enthalpy (eV) |
| --- | --- | --- |
| C-O | [CH2]C=CC + [OH] | 3.440 |
| C-H | CC=C[CH]O + [H] | 3.489 |
| C-H | [CH2]C=CCO + [H] | 3.793 |
| C-C | [CH]=CC + [CH2]O | 4.245 |
| C-C | [CH3] + [CH]=CCO | 4.418 |
| O-H | CC=CC[O] + [H] | 4.581 |
| C-H | C[C]=CCO + [H] | 4.693 |
| C-H | CC=[C]CO + [H] | 4.772 |

### CC(O)C(O)C1CC1

| bond | radicals formed | bond dissociation enthalpy (eV) |
| --- | --- | --- |
| C-C | C[CH]O + O[CH]C1CC1 | 3.665 |
| C-C | [CH3] + O[CH]C(O)C1CC1 | 3.796 |
| C-H | CC(O)[C](O)C1CC1 + [H] | 4.081 |
| C-H | C[C](O)C(O)C1CC1 + [H] | 4.084 |
| C-O | CC(O)[CH]C1CC1 + [OH] | 4.168 |
| C-C | CC(O)[CH]O + [CH]1CC1 | 4.235 |
| C-O | C[CH]C(O)C1CC1 + [OH] | 4.258 |
| C-H | [CH2]C(O)C(O)C1CC1 + [H] | 4.454 |
| O-H | CC(O)C([O])C1CC1 + [H] | 4.603 |
| O-H | CC([O])C(O)C1CC1 + [H] | 4.625 |
| C-H | CC(O)C(O)[C]1CC1 + [H] | 4.668 |
| C-H | CC(O)C(O)C1[CH]C1 + [H] | 4.718 |

### Oc1ncc(Cl)cn1

| bond | radicals formed | bond dissociation enthalpy (eV) |
| --- | --- | --- |
| C-Cl | Oc1nc[c]cn1 + [Cl] | 4.227 |
| O-H | [O]c1ncc(Cl)cn1 + [H] | 4.391 |
| C-H | Oc1n[c]c(Cl)cn1 + [H] | 4.696 |
| C-O | [OH] + Clc1cn[c]nc1 | 5.125 |